A relaxed molecule, calculated positions (Å). Atoms in no particular order

atom,x (Å),y (Å),z (Å)
H1,0.48,-1.05,1.08
C2,1.28,1.33,-0.12
H3,-1.06,-2.95,1.44
H4,-0.37,1.71,-1.48
O5,1.78,2.47,-0.63
H6,-1.70,-0.19,-0.97
F7,-2.40,-2.30,0.08
C8,-0.76,-0.08,-0.45
O9,1.86,0.69,0.72
H10,2.62,2.62,-0.18
C11,-1.25,-2.15,0.74
C12,-0.02,1.01,-0.74
C13,-0.44,-1.11,0.52

Bonds of each atom but hydrogen, with their lengths:
C2: O5 1.35, O9 1.20, C12 1.48
O5: C2 1.35, H10 0.96
F7: C11 1.33
C8: H6 1.08, C12 1.35, C13 1.45
O9: C2 1.20
C11: H3 1.08, F7 1.33, C13 1.34
C12: C2 1.48, H4 1.08, C8 1.35
C13: H1 1.08, C8 1.45, C11 1.34

Double bonds: C2=O9, C8=C12, C11=C13

SMILES: O=C(O)/C=C\C=C/F

Atoms in the order of the SMILES: O9, C2, O5, C12, C8, C13, C11, F7